A molecule relaxed and distorted: computed positions (Å); atoms in the order of the SMILES, hydrogens last

**COCC=C=Cc1ccc(C(F)(F)F)cc1**

172.7 kcal/mol higher:
atom x y z
C1 -2.661 0.679 2.360
O2 -2.243 1.399 3.431
C3 -0.730 1.078 3.678
C4 -0.135 1.906 2.555
C5 0.665 1.357 1.859
C6 1.660 0.444 0.953
C7 1.212 -0.054 -0.409
C8 0.057 0.061 -0.932
C9 -0.273 -0.502 -2.019
C10 0.801 -1.138 -2.906
C11 0.257 -1.842 -4.126
F12 -0.338 -0.936 -4.913
F13 -0.345 -2.861 -3.905
F14 1.392 -2.233 -4.831
C15 2.016 -1.239 -2.203
C16 2.249 -0.553 -0.929
H17 -2.527 1.239 1.327
H18 -3.922 0.931 2.330
H19 -2.572 -0.431 2.393
H20 -0.498 1.420 4.672
H21 -0.631 0.055 3.509
H22 -0.214 2.919 2.453
H23 2.679 0.484 1.375
H24 -0.872 0.653 -0.282
H25 -1.191 -0.320 -2.488
H26 2.788 -1.751 -2.827
H27 3.275 -0.842 -0.571

Relaxed:
atom x y z
C1 -2.811 0.766 2.350
O2 -2.258 1.388 3.489
C3 -0.875 1.147 3.617
C4 -0.066 1.851 2.556
C5 0.782 1.233 1.777
C6 1.629 0.581 1.013
C7 1.297 -0.016 -0.287
C8 0.013 0.075 -0.837
C9 -0.269 -0.495 -2.066
C10 0.732 -1.167 -2.766
C11 0.393 -1.800 -4.080
F12 -0.289 -0.962 -4.873
F13 -0.378 -2.887 -3.923
F14 1.481 -2.186 -4.754
C15 2.009 -1.268 -2.234
C16 2.286 -0.693 -0.999
H17 -2.434 1.211 1.426
H18 -3.886 0.906 2.401
H19 -2.585 -0.305 2.342
H20 -0.599 1.527 4.599
H21 -0.665 0.073 3.582
H22 -0.207 2.922 2.461
H23 2.653 0.471 1.353
H24 -0.761 0.599 -0.293
H25 -1.261 -0.417 -2.487
H26 2.782 -1.788 -2.780
H27 3.283 -0.769 -0.586